Enthalpies of isomers of C5H8BClF2O3S, calculated (gas phase, 298.15 K, machine-learned potential, ±0.01 eV)

isomer: relative enthalpy (eV)
- OC[C@@H]1[C@H](Cl)[C@@]1(B(O)O)C(F)(F)S: 0.000
- OC[C@@H]1[C@@H](Cl)[C@@]1(B(O)O)C(F)(F)S: 0.016
- OC[C@@H]1[C@@H](Cl)[C@]1(B(O)O)C(F)(F)S: 0.059
- OC[C@@H]1[C@H](Cl)[C@]1(B(O)O)C(F)(F)S: 0.179